Torsional profiles, calculated (gas phase, the rest relaxed at each angle, atoms numbered as in the SMILES, hydrogens last, ±0.4 kJ/mol):

**C/C(O)=C/Br**

C1-C2-O3-H9 angle (degrees),torsional energy (kJ/mol)
-120,25
-60,29
0,20
60,29
120,25
180,0

**C=Cc1cccnc1**

C1-C2-C3-C4 angle (degrees),torsional energy (kJ/mol)
-120,8
-60,9
0,0
60,9
120,8
180,2

**S=CCc1ccccc1**

S1-C2-C3-C4 angle (degrees),torsional energy (kJ/mol)
-120,0
-60,10
0,4
60,10
120,0
180,7

**C=CCC1=CCCS1(=O)=O**

C2-C3-C4-C5 angle (degrees),torsional energy (kJ/mol)
-120,4
-60,5
0,0
60,5
120,4
180,15